Calculated proton affinities (gas phase, 298.15 K, ±0.7 kcal/mol)

CCC(C)(C)CC(C#Cc1cncnn1)COc1nnoc1O:

| ion formed | atom | proton affinity (kcal/mol) |
| --- | --- | --- |
| CCC(C)(C)CC(C#Cc1cncn[nH+]1)COc1nnoc1O | N | 218.2 |
| CCC(C)(C)CC(C#Cc1cnc[nH+]n1)COc1nnoc1O | N | 212.1 |
| CCC(C)(C)CC(C#Cc1c[nH+]cnn1)COc1nnoc1O | N | 204.1 |
| CCC(C)(C)CC(C#Cc1cncnn1)C[OH+]c1nnoc1O | O | 184.7 |

CCC(C)(C)c1cnnnc1N(C)CC#N:

| ion formed | atom | proton affinity (kcal/mol) |
| --- | --- | --- |
| CCC(C)(C)c1c[nH+]nnc1N(C)CC#N | N | 220.5 |
| CCC(C)(C)c1cn[nH+]nc1N(C)CC#N | N | 218.1 |
| CCC(C)(C)c1cnn[nH+]c1N(C)CC#N | N | 213.8 |
| CCC(C)(C)c1cnnnc1[NH+](C)CC#N | N | 207.5 |

CCC(C)(CC(=O)O)c1ccnc(C(C)n2nccn2)c1:

| ion formed | atom | proton affinity (kcal/mol) |
| --- | --- | --- |
| CCC(C)(CC(=O)O)c1cc[nH+]c(C(C)n2nccn2)c1 | N | 234.7 |